Tautomers, computed (isolated molecules, 298.15 K, machine-learned potential, ±1.6 kJ/mol)

| tautomer A | tautomer B | ΔH (A to B) (kJ/mol) | ΔG (A to B) (kJ/mol) |
| --- | --- | --- | --- |
| CSc1nc(=N)s[nH]1 | CSc1nsc(N)n1 | -77 | -76 |
| CSc1nsc(=N)[nH]1 | CSc1nsc(N)n1 | -41 | -40 |
| CSc1ns[nH]c1=NO | CSc1nsnc1NO | -42 | -42 |
| CSC1=C(N=O)NSN1 | CSc1nsnc1NO | -194 | -194 |